Enthalpies of homolysis (computed, gas phase, 298.15 K, some bonds left out, machine-learned potential, ±0.6 kcal/mol)

CCC(=O)c1cccc(-c2ccccc2)c1

bond: radicals formed, enthalpy of homolysis (kcal/mol)
C-C: CCC(=O)c1c[c]ccc1 + [c]1ccccc1, 118.0
C-H: CCC(=O)c1cccc(-c2cc[c]cc2)c1 + [H], 113.0
C-H: CCC(=O)c1cccc(-c2c[c]ccc2)c1 + [H], 112.7
C-H: CCC(=O)c1c[c]cc(-c2ccccc2)c1 + [H], 112.6
C-H: CCC(=O)c1cc[c]c(-c2ccccc2)c1 + [H], 112.6
C-H: CCC(=O)c1cccc(-c2[c]cccc2)c1 + [H], 112.6
C-H: CCC(=O)c1[c]ccc(-c2ccccc2)c1 + [H], 112.0
C-H: CCC(=O)c1[c]c(-c2ccccc2)ccc1 + [H], 111.5
C-H: [CH2]CC(=O)c1cccc(-c2ccccc2)c1 + [H], 101.7
C-C: CC[C]=O + [c]1cccc(-c2ccccc2)c1, 97.9
C-H: C[CH]C(=O)c1cccc(-c2ccccc2)c1 + [H], 91.4
C-C: [CH3] + [CH2]C(=O)c1cccc(-c2ccccc2)c1, 84.7
C-C: [CH2]C + O=[C]c1cccc(-c2ccccc2)c1, 84.1

CC(C)CNC(=O)c1cccc(C(N)=O)c1

C-H: CC(C)CNC(=O)c1c[c]cc(C(N)=O)c1 + [H], 113.0
C-H: CC(C)CNC(=O)c1cc[c]c(C(N)=O)c1 + [H], 111.1
C-H: CC(C)CNC(=O)c1[c]ccc(C(N)=O)c1 + [H], 110.9
N-H: CC(C)CNC(=O)c1cccc(C([NH])=O)c1 + [H], 110.8
C-H: CC(C)CNC(=O)c1[c]c(C(N)=O)ccc1 + [H], 110.2
N-H: CC(C)C[N]C(=O)c1cccc(C(N)=O)c1 + [H], 106.4
C-C: CC(C)CN[C]=O + NC(=O)c1c[c]ccc1, 101.9
C-H: [CH2]C(C)CNC(=O)c1cccc(C(N)=O)c1 + [H], 101.8
C-C: CC(C)CNC(=O)c1c[c]ccc1 + N[C]=O, 101.1
C-N: CC(C)CNC(=O)c1cccc([C]=O)c1 + [NH2], 98.7
C-H: C[C](C)CNC(=O)c1cccc(C(N)=O)c1 + [H], 97.6
C-N: CC(C)C[NH] + NC(=O)c1cccc([C]=O)c1, 97.2
C-N: [CH2]C(C)C + [NH]C(=O)c1cccc(C(N)=O)c1, 96.0
C-H: CC(C)[CH]NC(=O)c1cccc(C(N)=O)c1 + [H], 93.6
C-C: [CH3] + C[CH]CNC(=O)c1cccc(C(N)=O)c1, 89.5
C-C: C[CH]C + [CH2]NC(=O)c1cccc(C(N)=O)c1, 81.9

CCC=CC[SiH3]

C-H: CC[C]=CC[SiH3] + [H], 108.5
C-H: CCC=[C]C[SiH3] + [H], 107.2
C-H: [CH2]CC=CC[SiH3] + [H], 101.6
C-C: [CH2]C + [CH]=CC[SiH3], 100.4
C-C: [CH]=CCC + [CH2][SiH3], 99.3
Si-H: CCC=CC[SiH2] + [H], 92.1
C-H: CCC=C[CH][SiH3] + [H], 85.5
C-H: C[CH]C=CC[SiH3] + [H], 84.2
C-C: [CH3] + [CH2]C=CC[SiH3], 74.1
C-Si: [CH2]C=CCC + [SiH3], 72.1

C=CCOC(=O)C(O)Cl

C-H: [CH]=CCOC(=O)C(O)Cl + [H], 111.5
O-H: C=CCOC(=O)C([O])Cl + [H], 110.8
C-H: C=[C]COC(=O)C(O)Cl + [H], 110.3
C-O: C=CC[O] + O=[C]C(O)Cl, 102.7
C-C: [CH]=C + [CH2]OC(=O)C(O)Cl, 100.4
C-O: C=CCOC(=O)[CH]Cl + [OH], 91.0
C-H: C=CCOC(=O)[C](O)Cl + [H], 89.2
C-C: C=CCO[C]=O + O[CH]Cl, 87.9
C-H: C=C[CH]OC(=O)C(O)Cl + [H], 84.3
C-Cl: C=CCOC(=O)[CH]O + [Cl], 69.5

NN=CCCO

O-H: NN=CCC[O] + [H], 107.4
C-H: NN=[C]CCO + [H], 100.6
C-O: [CH2]CC=NN + [OH], 96.8
C-C: [CH]=NN + [CH2]CO, 95.6
C-H: NN=CC[CH]O + [H], 95.0
N-H: [NH]N=CCCO + [H], 90.0
C-H: NN=C[CH]CO + [H], 84.7
C-C: [CH2]C=NN + [CH2]O, 72.3
N-N: [NH2] + [N]=CCCO, 62.4

COC(=O)Oc1ccc(C(=O)NC2CCCSC2)c(S(N)(=O)=O)c1

C-H: COC(=O)Oc1[c]c(S(N)(=O)=O)c(C(=O)NC2CCCSC2)cc1 + [H], 111.8
C-H: COC(=O)Oc1c[c]c(C(=O)NC2CCCSC2)c(S(N)(=O)=O)c1 + [H], 109.7
N-H: COC(=O)Oc1ccc(C(=O)NC2CCCSC2)c(S([NH])(=O)=O)c1 + [H], 106.6
N-H: COC(=O)Oc1ccc(C(=O)[N]C2CCCSC2)c(S(N)(=O)=O)c1 + [H], 104.0
C-O: C[O] + NS(=O)(=O)c1cc(O[C]=O)ccc1C(=O)NC1CCCSC1, 101.6
C-C: COC(=O)Oc1cc[c]c(S(N)(=O)=O)c1 + O=[C]NC1CCCSC1, 101.3
C-H: [CH2]OC(=O)Oc1ccc(C(=O)NC2CCCSC2)c(S(N)(=O)=O)c1 + [H], 100.3
C-N: COC(=O)Oc1ccc([C]=O)c(S(N)(=O)=O)c1 + [NH]C1CCCSC1, 98.5
C-H: COC(=O)Oc1ccc(C(=O)NC2[CH]CCSC2)c(S(N)(=O)=O)c1 + [H], 97.7
C-H: COC(=O)Oc1ccc(C(=O)NC2C[CH]CSC2)c(S(N)(=O)=O)c1 + [H], 95.8
C-N: COC(=O)Oc1ccc(C([NH])=O)c(S(N)(=O)=O)c1 + [CH]1CCCSC1, 95.0
C-O: COC([O])=O + NS(=O)(=O)c1c[c]ccc1C(=O)NC1CCCSC1, 94.1
C-H: COC(=O)Oc1ccc(C(=O)N[C]2CCCSC2)c(S(N)(=O)=O)c1 + [H], 93.6
C-H: COC(=O)Oc1ccc(C(=O)NC2CC[CH]SC2)c(S(N)(=O)=O)c1 + [H], 91.3
C-H: COC(=O)Oc1ccc(C(=O)NC2[CH]SCCC2)c(S(N)(=O)=O)c1 + [H], 90.0
C-S: COC(=O)Oc1c[c]c(C(=O)NC2CCCSC2)cc1 + N[S](=O)=O, 79.9
C-O: CO[C]=O + NS(=O)(=O)c1cc([O])ccc1C(=O)NC1CCCSC1, 76.1
N-S: COC(=O)Oc1ccc(C(=O)NC2CCCSC2)c([S](=O)=O)c1 + [NH2], 75.6

CSC(N)C(=O)NCC(C)=O

N-H: CSC(N)C(=O)[N]CC(C)=O + [H], 110.1
N-H: CSC([NH])C(=O)NCC(C)=O + [H], 100.7
C-N: CSC(N)[C]=O + CC(=O)C[NH], 98.5
C-H: [CH2]C(=O)CNC(=O)C(N)SC + [H], 96.3
C-H: [CH2]SC(N)C(=O)NCC(C)=O + [H], 95.1
C-N: CSC(N)C([NH])=O + [CH2]C(C)=O, 90.4
C-C: CSC(N)C(=O)NC[C]=O + [CH3], 84.6
C-C: CS[CH]N + CC(=O)CN[C]=O, 78.4
C-H: CS[C](N)C(=O)NCC(C)=O + [H], 78.2
C-C: [CH2]NC(=O)C(N)SC + C[C]=O, 76.9
C-N: CS[CH]C(=O)NCC(C)=O + [NH2], 75.1
C-S: [CH3] + CC(=O)CNC(=O)C(N)[S], 74.6
C-S: C[S] + CC(=O)CNC(=O)[CH]N, 55.5

C=Cn1nnc(C(=O)Nc2ccccc2)n1

C-H: C=[C]n1nnc(C(=O)Nc2ccccc2)n1 + [H], 115.7
C-N: C=Cn1nnc(C([NH])=O)n1 + [c]1ccccc1, 115.0
C-H: [CH]=Cn1nnc(C(=O)Nc2ccccc2)n1 + [H], 114.9
C-N: [CH]=C + O=C(Nc1ccccc1)C1=N[N]N=N1, 114.0
C-H: C=Cn1nnc(C(=O)Nc2[c]cccc2)n1 + [H], 113.7
C-H: C=Cn1nnc(C(=O)Nc2cc[c]cc2)n1 + [H], 113.5
C-H: C=Cn1nnc(C(=O)Nc2c[c]ccc2)n1 + [H], 112.7
C-C: C=Cn1n[c]nn1 + O=[C]Nc1ccccc1, 109.4
N-H: C=Cn1nnc(C(=O)[N]c2ccccc2)n1 + [H], 103.2
C-N: C=Cn1nnc([C]=O)n1 + [NH]c1ccccc1, 89.2